**Electron affinities of radicals (calculated, isolated molecules, 298.15 K, ±0.02 eV)**

radical	anion	electron affinity (eV)
[CH2]C(=O)OCCC#CC	[CH2-]C(=O)OCCC#CC	1.854
N#C[C]1CCC(C=O)C1	N#C[C-]1CCC(C=O)C1	1.525
N#CC1CC[C](C=O)C1	N#CC1CC[C-](C=O)C1	1.987
CC([S])C[N+](=O)[O-]	CC([S-])C[N+](=O)[O-]	2.750
[NH]C=CC=CCF	[NH-]C=CC=CCF	1.825
[CH2]C(=O)OCNCF	[CH2-]C(=O)OCNCF	2.081
C=CCOC(=O)[CH]C	C=CCOC(=O)[CH-]C	1.573
[C]#CC1CC(=O)N1	[C-]#CC1CC(=O)N1	3.473
C#CC1[CH]C(=O)N1	C#CC1[CH-]C(=O)N1	2.026
C#CC1CC(=O)[N]1	C#CC1CC(=O)[N-]1	3.075